Effects of one substituent, calculated (isolated molecules, 298.15 K, ±0.5 kcal/mol)

Bond dissociation enthalpy

{"substituent": "formyl", "molecule": "O=CC(O)C(=O)OCF", "product": "O=C[CH]C(=O)OCF + [OH]", "bond_dissociation_enthalpy_kcal_per_mol": 84.9}
{"substituent": "mercapto", "molecule": "O=C(OCF)C(O)S", "product": "O=C([CH]S)OCF + [OH]", "bond_dissociation_enthalpy_kcal_per_mol": 79.1}
{"substituent": "carboxy", "molecule": "O=C(O)C(O)C(=O)OCF", "product": "O=C(O)[CH]C(=O)OCF + [OH]", "bond_dissociation_enthalpy_kcal_per_mol": 86.6}
{"substituent": "methyl", "molecule": "CC(O)C(=O)OCF", "product": "C[CH]C(=O)OCF + [OH]", "bond_dissociation_enthalpy_kcal_per_mol": 88.6}
{"substituent": "fluoro", "molecule": "O=C(OCF)C(O)F", "product": "O=C([CH]F)OCF + [OH]", "bond_dissociation_enthalpy_kcal_per_mol": 96.8}
{"substituent": "H", "molecule": "O=C(CO)OCF", "product": "[CH2]C(=O)OCF + [OH]", "bond_dissociation_enthalpy_kcal_per_mol": 90.2}
{"substituent": "acetyl", "molecule": "CC(=O)C(O)C(=O)OCF", "product": "CC(=O)[CH]C(=O)OCF + [OH]", "bond_dissociation_enthalpy_kcal_per_mol": 87.4}
{"substituent": "vinyl", "molecule": "C=CC(O)C(=O)OCF", "product": "C=C[CH]C(=O)OCF + [OH]", "bond_dissociation_enthalpy_kcal_per_mol": 76.3}

{"substituent": "propargyl", "molecule": "C#CCNC(=O)NS(C)(=O)=O", "product": "C#CCNC(=O)[N]S(C)(=O)=O + [H]", "bond_dissociation_enthalpy_kcal_per_mol": 111.3}
{"substituent": "cyclopropyl", "molecule": "CS(=O)(=O)NC(=O)NC1CC1", "product": "CS(=O)(=O)[N]C(=O)NC1CC1 + [H]", "bond_dissociation_enthalpy_kcal_per_mol": 110.9}
{"substituent": "methoxy", "molecule": "CONC(=O)NS(C)(=O)=O", "product": "CONC(=O)[N]S(C)(=O)=O + [H]", "bond_dissociation_enthalpy_kcal_per_mol": 111.5}
{"substituent": "carboxy", "molecule": "CS(=O)(=O)NC(=O)NC(=O)O", "product": "CS(=O)(=O)[N]C(=O)NC(=O)O + [H]", "bond_dissociation_enthalpy_kcal_per_mol": 113.8}
{"substituent": "2-furyl", "molecule": "CS(=O)(=O)NC(=O)Nc1ccco1", "product": "CS(=O)(=O)[N]C(=O)Nc1ccco1 + [H]", "bond_dissociation_enthalpy_kcal_per_mol": 99.2}
{"substituent": "H", "molecule": "CS(=O)(=O)NC(N)=O", "product": "CS(=O)(=O)[N]C(N)=O + [H]", "bond_dissociation_enthalpy_kcal_per_mol": 111.4}

Proton affinity

{"substituent": "isopropenyl", "molecule": "C=CCC(CC(=C)C)C(=O)O", "product": "C=CCC(CC(=C)C)C(O)=[OH+]", "proton_affinity_kcal_per_mol": 202.7}
{"substituent": "dihydroxyboryl", "molecule": "C=CCC(CB(O)O)C(=O)O", "product": "C=CCC(CB(O)O)C(O)=[OH+]", "proton_affinity_kcal_per_mol": 207.9}
{"substituent": "formyl", "molecule": "C=CCC(CC=O)C(=O)O", "product": "C=CCC(CC=O)C(O)=[OH+]", "proton_affinity_kcal_per_mol": 205.8}
{"substituent": "silyl", "molecule": "C=CCC(C[SiH3])C(=O)O", "product": "C=CCC(C[SiH3])C(O)=[OH+]", "proton_affinity_kcal_per_mol": 200.1}
{"substituent": "benzyl", "molecule": "C=CCC(CCc1ccccc1)C(=O)O", "product": "C=CCC(CCc1ccccc1)C(O)=[OH+]", "proton_affinity_kcal_per_mol": 203.6}
{"substituent": "H", "molecule": "C=CCC(C)C(=O)O", "product": "C=CCC(C)C(O)=[OH+]", "proton_affinity_kcal_per_mol": 200.4}